Calculated vibrations (gas phase, harmonic)

**C/C=N\CN, C3H8N2**

Vibrational wavenumbers, cm⁻¹: 25, 58, 230, 272, 415, 433, 614, 803, 866, 927, 939, 987, 1077, 1131, 1180, 1222, 1382, 1403, 1406, 1419, 1484, 1493, 1494, 1677, 1714, 3029, 3044, 3079, 3095, 3105, 3160, 3504, 3584
Zero-point energy: 71.8 kcal/mol
Entropy at 298.15 K (vibrations below 60 cm^-1 counted as 60): 334.5 J/(mol K)
Rotational constants (GHz): 15.370, 2.681, 2.378

**C/C=N/CNC(C)=O, C5H10N2O**

Vibrational wavenumbers, cm⁻¹: 26, 56, 73, 112, 194, 213, 253, 340, 392, 462, 501, 579, 620, 666, 851, 896, 922, 1006, 1059, 1071, 1094, 1105, 1132, 1184, 1275, 1308, 1388, 1403, 1410, 1426, 1481, 1483, 1488, 1493, 1496, 1547, 1724, 1752, 3034, 3043, 3044, 3059, 3106, 3116, 3145, 3149, 3154, 3656
Zero-point energy: 95.8 kcal/mol
Entropy at 298.15 K (vibrations below 60 cm^-1 counted as 60): 405.6 J/(mol K)
Rotational constants (GHz): 3.931, 1.116, 0.998

**C/C=N/CO, C3H7NO**

Vibrational wavenumbers, cm⁻¹: 86, 179, 201, 268, 335, 488, 569, 874, 920, 1040, 1087, 1098, 1118, 1165, 1253, 1371, 1385, 1417, 1441, 1483, 1489, 1529, 1734, 3008, 3011, 3043, 3057, 3107, 3156, 3831
Zero-point energy: 64.0 kcal/mol
Entropy at 298.15 K (vibrations below 60 cm^-1 counted as 60): 323.4 J/(mol K)
Rotational constants (GHz): 21.011, 2.320, 2.246